# Geometry, calculated (gas phase, Å, at the energy minimum)

## OC[C@@]1(Br)C[C@H]2NCC[C@@]21NO, C7H13BrN2O2

25
C7H13BrN2O2
O 0.1605 -0.0295 -2.9663
C -0.1215 -1.2124 -2.2393
C 0.3032 -1.1436 -0.7782
Br 0.0562 -2.9410 -0.0635
C 1.7136 -0.5584 -0.4051
C 1.0300 -0.0756 0.8973
N 0.9539 1.1458 1.6799
C -0.4176 0.9772 2.2961
C -1.2530 0.0223 1.3577
C -0.2970 -0.0617 0.1848
N -0.3774 1.1592 -0.6366
O -1.7247 1.2760 -1.1134
H 0.2847 0.6706 -2.3043
H 0.4141 -2.0331 -2.7157
H -1.1906 -1.4433 -2.2730
H 1.9846 0.2350 -1.0956
H 2.5261 -1.2709 -0.3031
H 1.0200 -0.9564 1.5497
H 1.6511 1.1898 2.4105
H -0.8863 1.9544 2.3917
H -0.3454 0.5379 3.2918
H -1.3886 -0.9521 1.8219
H -2.2234 0.4389 1.1057
H -0.2380 1.9630 -0.0342
H -1.6346 1.1083 -2.0588

Rotational constants (GHz): 0.909, 0.622, 0.472

## OCC1([C@@H](CC[C@@H]2CCCCCC[C@H]2Cl)C(F)F)CCCCCC1, C20H35ClF2O

59
C20H35ClF2O
O 1.5824 -4.6989 -0.5360
C 2.4145 -3.6848 -0.0028
C 1.6886 -2.3579 0.2911
C 1.0566 -1.7717 -1.0084
C 0.5609 -0.3261 -0.8441
C -0.5259 0.0774 -1.8366
C -1.1225 1.4463 -1.4859
C -2.0178 1.2966 -0.2353
C -1.7964 2.3395 0.8600
C -1.8145 3.7951 0.4138
C -3.1301 4.2976 -0.1702
C -3.5930 3.6550 -1.4840
C -2.4843 3.4539 -2.5275
C -1.9024 2.0447 -2.6621
Cl -0.8236 2.1266 -4.1193
C 1.8972 -1.8248 -2.2734
F 2.0161 -3.1032 -2.7632
F 3.1681 -1.3777 -2.0839
C 0.5122 -2.6729 1.2356
C 0.8560 -3.0919 2.6673
C 1.0182 -1.9298 3.6406
C 2.2518 -1.0702 3.4080
C 2.3436 -0.4443 2.0188
C 2.7548 -1.4169 0.9071
H 1.5519 -4.5738 -1.4855
H 2.7993 -4.0736 0.9392
H 3.2750 -3.5026 -0.6500
H 0.1863 -2.3953 -1.2414
H 0.1760 -0.2030 0.1655
H 1.4048 0.3646 -0.9324
H -0.1259 0.0986 -2.8479
H -1.3282 -0.6684 -1.8258
H -0.2926 2.1254 -1.2630
H -1.8306 0.3168 0.2079
H -3.0639 1.2714 -0.5364
H -2.5473 2.1921 1.6409
H -0.8263 2.1400 1.3250
H -1.0090 3.9651 -0.3040
H -1.5709 4.4174 1.2774
H -3.0204 5.3704 -0.3462
H -3.9213 4.1914 0.5764
H -4.3468 4.3133 -1.9177
H -4.1095 2.7143 -1.2988
H -1.6637 4.1529 -2.3538
H -2.8807 3.7003 -3.5117
H -2.6950 1.3503 -2.9478
H 1.4641 -1.2332 -3.0777
H -0.1650 -1.8162 1.2908
H -0.0480 -3.4777 0.7578
H 1.7537 -3.7148 2.6858
H 0.0473 -3.7287 3.0302
H 1.0509 -2.3210 4.6599
H 0.1258 -1.2979 3.5809
H 2.2674 -0.2746 4.1562
H 3.1498 -1.6723 3.5793
H 3.1021 0.3409 2.0526
H 1.4037 0.0592 1.7836
H 3.5558 -2.0411 1.3180
H 3.2206 -0.8517 0.1033

Rotational constants (GHz): 0.295, 0.122, 0.096

## OC[C@@]1(C(F)F)CCCC[C@@H]1F, C8H13F3O

25
C8H13F3O
O -0.7606 -1.1556 2.8068
C -1.2571 -0.3562 1.7527
C -0.4038 -0.3876 0.4723
C -0.1826 -1.8557 0.1273
F 0.5639 -2.0180 -1.0022
F -1.3841 -2.4440 -0.1239
C -1.1788 0.3632 -0.6240
C -0.3612 0.6935 -1.8705
C 0.9170 1.4400 -1.5075
C 1.7480 0.6467 -0.5018
C 0.9121 0.3523 0.7213
F 1.6850 -0.3721 1.6477
H 0.1454 -0.8891 2.9824
H -1.3586 0.6892 2.0638
H -2.2508 -0.7378 1.5282
H 0.2987 -2.4077 0.9279
H -1.5362 1.2995 -0.1826
H -2.0636 -0.2177 -0.8828
H -0.1114 -0.2217 -2.4050
H -0.9704 1.3011 -2.5408
H 0.6584 2.4120 -1.0757
H 1.5107 1.6396 -2.3988
H 2.6232 1.2152 -0.1869
H 2.0938 -0.2851 -0.9442
H 0.6627 1.2960 1.2162

Rotational constants (GHz): 1.166, 0.873, 0.724

## OC[C@@]1([C@@H](NO)c2cnco2)CC[C@@H](Oc2nn[nH]n2)C1, C11H16N6O4

37
C11H16N6O4
O 0.2967 2.1334 -0.8607
C -0.5114 1.1504 -0.2244
C 0.2727 0.0867 0.5684
C 0.6674 0.5510 1.9836
N 1.6341 1.6471 1.9252
O 0.9598 2.8819 1.6456
C -0.5042 0.8054 2.8807
C -1.2507 1.8700 3.2594
N -2.2295 1.4532 4.1597
C -2.0307 0.1871 4.2727
O -1.0058 -0.2971 3.5369
C -0.5802 -1.1932 0.5997
C -0.3487 -1.8606 -0.7708
C 0.9634 -1.2681 -1.3145
O 0.7211 -0.3692 -2.4342
C 0.3678 -0.9553 -3.5698
N 0.3099 -2.2895 -3.7714
N -0.0639 -2.4383 -5.0235
N -0.2091 -1.2248 -5.4969
N 0.0415 -0.2427 -4.6397
C 1.5088 -0.3996 -0.1967
H 0.6575 1.7317 -1.6560
H -1.1762 1.6842 0.4522
H -1.1287 0.6574 -0.9760
H 1.2247 -0.2795 2.4308
H 1.9859 1.8050 2.8623
H 1.0219 2.9365 0.6810
H -1.1443 2.8938 2.9560
H -2.5713 -0.5212 4.8744
H -0.2295 -1.8437 1.4024
H -1.6336 -0.9880 0.7922
H -0.2835 -2.9434 -0.6926
H -1.1588 -1.6476 -1.4669
H 1.6629 -2.0262 -1.6579
H -0.4945 -1.0539 -6.4458
H 2.1562 0.3956 -0.5563
H 2.1022 -1.0285 0.4709

Rotational constants (GHz): 0.761, 0.157, 0.146